Relaxed molecules: computed positions (Å); atoms in the order of the SMILES, hydrogens last

# N#CC/C=C/C=N\S

Double bonds: C4=C5, C6=N7
Triple bond: N1#C2

atom x y z
N1 -1.301 2.860 0.717
C2 -0.896 1.956 1.312
C3 -0.381 0.796 2.036
C4 0.114 -0.296 1.131
C5 0.114 -0.257 -0.206
C6 0.620 -1.375 -0.989
N7 0.690 -1.476 -2.268
S8 0.139 -0.179 -3.213
H9 -1.171 0.413 2.683
H10 0.423 1.128 2.694
H11 0.498 -1.174 1.639
H12 -0.266 0.615 -0.725
H13 0.988 -2.237 -0.439
H14 0.427 -0.775 -4.371

# O[C@@H](C[SiH3])c1ccccc1

Aromatic bonds: C5:C6, C5:C10, C6:C7, C7:C8, C8:C9, C9:C10

atom x y z
O1 -1.474 2.244 0.130
C2 -0.459 1.421 -0.439
C3 0.869 1.975 0.053
Si4 2.390 1.065 -0.559
C5 -0.643 -0.031 -0.067
C6 -0.908 -0.393 1.254
C7 -1.037 -1.732 1.602
C8 -0.897 -2.723 0.634
C9 -0.634 -2.370 -0.683
C10 -0.511 -1.027 -1.031
H11 -2.325 1.873 -0.114
H12 -0.492 1.499 -1.532
H13 0.869 1.959 1.146
H14 0.938 3.024 -0.247
H15 3.589 1.858 -0.225
H16 2.328 0.896 -2.028
H17 2.509 -0.267 0.063
H18 -1.024 0.380 2.002
H19 -1.246 -2.003 2.627
H20 -0.999 -3.764 0.907
H21 -0.532 -3.134 -1.440
H22 -0.312 -0.752 -2.060

# C=CC[SiH2]SC

Double bond: C1=C2

atom x y z
C1 -0.570 -0.528 -2.084
C2 0.187 -1.062 -1.125
C3 -0.327 -1.582 0.177
Si4 0.111 -0.489 1.638
S5 -0.779 1.433 1.569
C6 0.346 2.273 0.407
H7 -1.645 -0.460 -1.977
H8 -0.133 -0.151 -2.997
H9 1.261 -1.109 -1.273
H10 -1.414 -1.685 0.148
H11 0.090 -2.572 0.385
H12 1.581 -0.324 1.696
H13 -0.385 -1.118 2.878
H14 0.255 1.855 -0.590
H15 1.373 2.198 0.755
H16 0.050 3.318 0.392

# COC(=O)c1cc(C2CC2)n[nH]1

Double bond: C3=O4
Aromatic bonds: C5:C6, C5:N12, C6:C7, C7:N11, N11:N12

atom x y z
C1 -0.396 1.282 -4.318
O2 -0.504 0.951 -2.928
C3 0.608 0.434 -2.398
O4 1.636 0.249 -3.008
C5 0.445 0.113 -0.980
C6 -0.601 0.221 -0.085
C7 -0.083 -0.270 1.129
C8 -0.774 -0.389 2.424
C9 0.000 -0.173 3.699
C10 -0.450 -1.551 3.330
N11 1.192 -0.651 0.986
N12 1.482 -0.409 -0.294
H13 -0.177 0.393 -4.901
H14 0.392 2.014 -4.470
H15 -1.361 1.693 -4.592
H16 -1.587 0.597 -0.288
H17 -1.800 -0.051 2.412
H18 1.049 0.052 3.584
H19 -0.504 0.331 4.510
H20 -1.263 -1.991 3.886
H21 0.301 -2.236 2.968
H22 2.396 -0.608 -0.664